Calculated positions (Å), relaxed positions (Å), forces (kcal/mol/Å, ±0.2) and work on the way back, half of force times distance (kcal/mol), distorted molecules. Atoms in the order of the SMILES, hydrogens last

## O=C(/C=C(/O)[N+](=O)[O-])CCF

{"atoms": ["O", "C", "C", "C", "O", "N", "O", "O", "C", "C", "F", "H", "H", "H", "H", "H", "H"],
 "positions": [[-1.667, -0.318, 1.388], [-0.773, -0.003, 0.583], [0.685, -0.504, 0.928], [1.397, -1.355, 0.192], [2.538, -1.772, 0.539], [0.805, -2.032, -1.051], [-0.282, -1.661, -1.349], [1.573, -2.797, -1.662], [-1.002, 1.005, -0.371], [-1.342, 2.305, 0.105], [-0.142, 2.744, 0.89], [1.023, -0.195, 1.796], [2.858, -2.493, -0.162], [-0.12, 1.008, -1.165], [-1.866, 0.58, -1.038], [-2.128, 2.319, 0.854], [-1.395, 3.085, -0.634]],
 "relaxed_positions": [[-1.658, -0.355, 1.399], [-0.764, -0.034, 0.65], [0.63, -0.504, 0.934], [1.351, -1.366, 0.222], [2.575, -1.796, 0.525], [0.819, -1.969, -1.011], [-0.301, -1.662, -1.372], [1.567, -2.752, -1.589], [-1.0, 0.964, -0.465], [-1.295, 2.319, 0.137], [-0.18, 2.746, 0.852], [1.07, -0.139, 1.852], [2.824, -2.432, -0.164], [-0.143, 1.028, -1.133], [-1.869, 0.632, -1.034], [-2.131, 2.262, 0.831], [-1.498, 3.059, -0.634]],
 "forces": [[33.9, 6.3, -35.1], [13.9, -61.9, 123.7], [-92.1, -20.5, -120.3], [-70.2, 7.5, -13.4], [100.2, -82.4, -36.1], [68.8, 18.3, 27.4], [-41.0, -3.9, -25.1], [-21.7, 10.3, 15.1], [4.2, -33.0, -166.6], [45.0, 57.5, 61.2], [-31.3, -10.2, -17.7], [40.6, 35.0, 92.7], [-23.2, 47.2, 42.9], [-36.6, 9.2, 40.2], [26.3, 21.4, 26.5], [-5.0, 0.1, -6.8], [-11.6, -1.0, -8.4]],
 "work": [[-0.2], [5.2], [2.2], [1.4], [3.1], [1.6], [0.7], [0.8], [8.5], [2.4], [0.9], [4.5], [1.8], [1.2], [0.6], [0.1], [0.6]]}

Sum of the work: 35.4 kcal/mol. Energy above the relaxed shape: 35.8 kcal/mol

## Cl/C=C/C=C\C=C\c1ccccc1

{"atoms": ["Cl", "C", "C", "C", "C", "C", "C", "C", "C", "C", "C", "C", "C", "H", "H", "H", "H", "H", "H", "H", "H", "H", "H", "H"],
 "positions": [[-5.536, 1.427, 1.871], [-4.971, 0.696, 0.418], [-3.673, 0.463, 0.185], [-3.223, -0.154, -1.044], [-1.938, -0.428, -1.363], [-0.779, -0.163, -0.544], [0.469, -0.469, -0.951], [1.589, -0.215, -0.151], [2.913, -0.683, -0.779], [4.122, -0.517, -0.115], [4.15, 0.081, 1.139], [2.959, 0.516, 1.718], [1.753, 0.35, 1.054], [-5.756, 0.446, -0.279], [-2.952, 0.746, 0.94], [-3.993, -0.411, -1.761], [-1.746, -0.891, -2.323], [-0.931, 0.29, 0.426], [0.585, -0.928, -1.928], [2.895, -1.151, -1.755], [5.04, -0.856, -0.574], [5.087, 0.212, 1.661], [2.972, 0.985, 2.692], [0.843, 0.696, 1.521]],
 "relaxed_positions": [[-5.536, 1.427, 1.871], [-4.971, 0.696, 0.418], [-3.673, 0.463, 0.185], [-3.223, -0.154, -1.044], [-1.938, -0.428, -1.363], [-0.779, -0.163, -0.544], [0.469, -0.469, -0.951], [1.71, -0.258, -0.208], [2.913, -0.683, -0.779], [4.122, -0.517, -0.115], [4.15, 0.081, 1.139], [2.959, 0.516, 1.718], [1.753, 0.35, 1.054], [-5.756, 0.446, -0.279], [-2.952, 0.746, 0.94], [-3.993, -0.411, -1.761], [-1.746, -0.891, -2.323], [-0.931, 0.29, 0.426], [0.585, -0.928, -1.928], [2.895, -1.151, -1.755], [5.04, -0.856, -0.574], [5.087, 0.212, 1.661], [2.972, 0.985, 2.692], [0.843, 0.696, 1.521]],
 "forces": [[0.1, -0.1, -0.3], [0.8, 0.1, 0.5], [-0.6, -0.2, -0.3], [-1.0, 0.2, 0.0], [0.7, 1.1, 2.0], [-13.1, -2.5, -7.9], [-47.9, 3.9, -3.5], [142.8, -52.3, -73.0], [-44.7, 21.2, 32.6], [-16.3, -5.1, -14.6], [-8.1, 8.1, 14.2], [19.5, -4.0, -3.1], [-34.4, 24.5, 42.1], [-0.1, -0.1, -0.2], [-0.1, 0.0, -0.1], [-0.1, 0.1, 0.2], [0.1, -0.1, -0.2], [0.6, 0.0, 0.0], [5.0, 0.9, 3.3], [-2.6, 0.6, 0.5], [0.1, -0.4, -0.9], [-0.3, 0.2, 0.2], [-0.9, -0.4, -1.3], [0.7, 4.7, 9.7]],
 "work": [[0.0], [0.0], [0.0], [0.0], [0.0], [0.0], [0.0], [11.8], [0.0], [0.0], [0.0], [0.0], [0.0], [0.0], [0.0], [0.0], [0.0], [0.0], [0.0], [0.0], [0.0], [0.0], [0.0], [0.0]]}

Sum of the work: 11.8 kcal/mol. Energy above the relaxed shape: 12.6 kcal/mol

## N[C@@](O)([SiH3])Cc1ccc(C(F)(F)F)cc1

{"atoms": ["N", "C", "O", "Si", "C", "C", "C", "C", "C", "C", "F", "F", "F", "C", "C", "H", "H", "H", "H", "H", "H", "H", "H", "H", "H", "H", "H"],
 "positions": [[-1.324, 1.284, 1.707], [-1.825, -0.013, 1.321], [-1.196, -1.103, 2.01], [-3.655, -0.114, 1.822], [-1.672, -0.186, -0.203], [-0.236, -0.136, -0.644], [0.556, -1.288, -0.62], [1.898, -1.239, -0.974], [2.463, -0.03, -1.363], [3.922, 0.033, -1.702], [4.193, 1.015, -2.567], [4.36, -1.109, -2.243], [4.672, 0.258, -0.612], [1.69, 1.124, -1.402], [0.301, 1.139, -1.045], [-0.36, 1.412, 1.422], [-1.368, 1.395, 2.712], [-0.255, -1.084, 1.802], [-3.768, 0.254, 3.247], [-4.427, 0.834, 0.997], [-4.158, -1.483, 1.605], [-2.104, -1.149, -0.477], [-2.24, 0.6, -0.699], [0.108, -2.232, -0.338], [2.5, -2.136, -0.959], [2.129, 2.059, -1.719], [-0.255, 1.964, -1.08]],
 "relaxed_positions": [[-1.324, 1.284, 1.707], [-1.825, -0.013, 1.321], [-1.196, -1.103, 2.01], [-3.655, -0.114, 1.822], [-1.672, -0.186, -0.203], [-0.236, -0.136, -0.644], [0.556, -1.288, -0.62], [1.898, -1.239, -0.974], [2.463, -0.03, -1.363], [3.922, 0.033, -1.702], [4.193, 1.015, -2.567], [4.36, -1.109, -2.243], [4.672, 0.258, -0.612], [1.69, 1.124, -1.402], [0.349, 1.067, -1.043], [-0.36, 1.412, 1.422], [-1.368, 1.395, 2.712], [-0.255, -1.084, 1.802], [-3.768, 0.254, 3.247], [-4.427, 0.834, 0.997], [-4.158, -1.483, 1.605], [-2.104, -1.149, -0.477], [-2.24, 0.6, -0.699], [0.108, -2.232, -0.338], [2.5, -2.136, -0.959], [2.129, 2.059, -1.719], [-0.255, 1.964, -1.08]],
 "forces": [[-1.1, 0.5, 0.9], [0.0, -0.3, 0.2], [0.1, -0.1, 0.1], [-0.2, -0.1, 0.0], [-0.8, -4.1, 0.6], [-3.5, 37.1, -6.6], [1.6, 7.5, -2.1], [0.2, -0.6, 0.2], [-7.6, 1.0, 1.6], [0.0, 1.8, -0.9], [0.2, -0.2, 0.2], [-0.3, -0.1, 0.4], [0.0, -0.3, 0.0], [-34.6, 18.4, 5.3], [91.6, -132.6, 4.5], [0.9, -0.1, -0.3], [0.1, 0.0, -0.4], [0.0, 0.1, 0.0], [0.0, 0.0, 0.0], [-0.1, 0.0, 0.0], [0.1, 0.2, 0.0], [-0.9, 0.0, 0.3], [-0.2, 0.0, -0.1], [-0.7, 0.6, 0.1], [-0.2, 0.0, -0.1], [3.7, -0.6, -0.8], [-48.3, 71.6, -3.1]],
 "work": [[0.0], [0.0], [0.0], [0.0], [0.0], [0.0], [0.0], [0.0], [0.0], [0.0], [0.0], [0.0], [0.0], [0.0], [7.0], [0.0], [0.0], [0.0], [0.0], [0.0], [0.0], [0.0], [0.0], [0.0], [0.0], [0.0], [0.0]]}

Sum of the work: 7.0 kcal/mol. Energy above the relaxed shape: 6.7 kcal/mol

## OCC[C@@H]1C=C(OC(F)(F)F)C1

{"atoms": ["O", "C", "C", "C", "C", "C", "O", "C", "F", "F", "F", "C", "H", "H", "H", "H", "H", "H", "H", "H", "H"],
 "positions": [[1.958, -1.865, -2.004], [0.547, -1.886, -1.828], [0.067, -0.452, -1.775], [0.654, 0.318, -0.608], [0.167, -0.082, 0.78], [-0.383, 1.12, 0.969], [-1.078, 1.762, 1.964], [-1.357, 1.043, 3.073], [-1.971, 1.762, 3.834], [-0.257, 0.617, 3.689], [-2.102, -0.027, 2.805], [0.003, 1.718, -0.342], [2.276, -2.768, -2.044], [0.063, -2.41, -2.655], [0.285, -2.4, -0.898], [-1.023, -0.453, -1.695], [0.333, 0.042, -2.712], [1.739, 0.367, -0.691], [0.251, -0.981, 1.37], [0.701, 2.553, -0.29], [-0.823, 1.964, -1.008]],
 "relaxed_positions": [[1.958, -1.865, -2.004], [0.547, -1.886, -1.828], [0.067, -0.452, -1.775], [0.654, 0.318, -0.608], [0.167, -0.082, 0.78], [-0.383, 1.12, 0.969], [-1.078, 1.762, 1.964], [-1.357, 1.043, 3.073], [-2.025, 1.824, 3.899], [-0.257, 0.617, 3.689], [-2.102, -0.027, 2.805], [0.003, 1.718, -0.342], [2.276, -2.768, -2.044], [0.063, -2.41, -2.655], [0.285, -2.4, -0.898], [-1.023, -0.453, -1.695], [0.333, 0.042, -2.712], [1.739, 0.367, -0.691], [0.251, -0.981, 1.37], [0.701, 2.553, -0.29], [-0.823, 1.964, -1.008]],
 "forces": [[0.5, -0.4, -0.2], [-0.3, 0.6, 0.1], [0.8, -0.2, -0.3], [0.9, -0.2, -0.2], [0.4, -1.3, 0.3], [-1.7, 3.5, 1.1], [8.7, -3.1, -16.2], [54.7, -62.6, -67.6], [-75.2, 87.6, 92.9], [14.2, -9.3, -1.1], [-1.6, -14.7, -8.2], [0.4, 0.0, -0.3], [-0.3, 0.3, 0.1], [0.0, -0.2, -0.1], [-0.1, -0.1, 0.1], [-0.5, 0.1, 0.1], [-0.1, -0.2, 0.1], [-0.4, 0.0, 0.0], [-0.1, 0.6, -0.4], [-0.3, -0.3, 0.0], [0.1, 0.0, 0.1]],
 "work": [[0.0], [0.0], [0.0], [0.0], [0.0], [0.0], [0.0], [0.0], [7.8], [0.0], [0.0], [0.0], [0.0], [0.0], [0.0], [0.0], [0.0], [0.0], [0.0], [0.0], [0.0]]}

Sum of the work: 7.8 kcal/mol. Energy above the relaxed shape: 7.0 kcal/mol

## N#C[C@@H](O)/C=C\C(=O)O

{"atoms": ["N", "C", "C", "O", "C", "C", "C", "O", "O", "H", "H", "H", "H", "H"],
 "positions": [[-3.209, 1.971, 0.923], [-2.316, 1.255, 0.85], [-1.033, 0.572, 0.768], [-1.319, -0.708, 1.406], [-0.724, 0.062, -0.888], [0.576, -0.285, -1.267], [1.599, -0.486, -0.245], [1.495, -0.622, 0.835], [2.76, -0.982, -1.01], [-0.103, 1.082, 1.072], [-0.075, -0.948, 1.495], [-1.578, 0.453, -1.297], [0.692, -0.298, -2.166], [3.381, -1.026, -0.417]],
 "relaxed_positions": [[-3.212, 1.907, 0.905], [-2.249, 1.273, 0.85], [-1.003, 0.5, 0.725], [-1.164, -0.697, 1.451], [-0.7, 0.26, -0.742], [0.454, -0.227, -1.211], [1.586, -0.601, -0.345], [1.556, -0.701, 0.863], [2.696, -0.834, -1.057], [-0.201, 1.104, 1.157], [-0.266, -1.039, 1.556], [-1.482, 0.499, -1.45], [0.598, -0.365, -2.272], [3.387, -1.077, -0.427]],
 "forces": [[-26.3, 9.4, -0.1], [41.4, 15.4, -4.4], [-3.8, -84.1, -64.0], [153.0, 5.1, 16.9], [86.6, 38.6, 108.1], [-136.9, 49.6, 232.4], [50.7, -40.7, -337.1], [-14.6, -14.8, 291.7], [-156.2, 48.1, -77.6], [-23.3, 3.6, 9.5], [-122.3, 6.8, -2.9], [-36.7, -1.4, -58.5], [52.9, -18.5, -231.6], [135.5, -17.2, 117.5]],
 "work": [[-0.3], [1.5], [4.3], [12.3], [12.8], [16.3], [18.9], [4.2], [10.4], [1.6], [11.3], [2.7], [10.4], [0.3]]}

Sum of the work: 106.6 kcal/mol. Energy above the relaxed shape: 115.5 kcal/mol

## C/C([SiH3])=C\CF

{"atoms": ["C", "C", "Si", "C", "C", "F", "H", "H", "H", "H", "H", "H", "H", "H", "H"],
 "positions": [[1.575, -0.039, -0.113], [0.103, -0.349, -0.043], [-0.403, -2.136, -0.2], [-0.861, 0.574, 0.11], [-0.599, 2.074, 0.243], [-1.482, 2.528, 1.259], [1.954, -0.224, -1.12], [1.811, 0.991, 0.145], [2.134, -0.691, 0.559], [-1.868, -2.243, -0.054], [0.006, -2.674, -1.514], [0.268, -2.943, 0.84], [-1.899, 0.259, 0.145], [-1.004, 2.556, -0.685], [0.344, 2.339, 0.447]],
 "relaxed_positions": [[1.575, -0.039, -0.113], [0.103, -0.349, -0.043], [-0.403, -2.136, -0.2], [-0.861, 0.574, 0.11], [-0.681, 2.051, 0.226], [-1.482, 2.528, 1.259], [1.954, -0.224, -1.12], [1.811, 0.991, 0.145], [2.134, -0.691, 0.559], [-1.868, -2.243, -0.054], [0.006, -2.674, -1.514], [0.268, -2.943, 0.84], [-1.899, 0.259, 0.145], [-1.004, 2.556, -0.685], [0.344, 2.339, 0.447]],
 "forces": [[-0.5, 0.2, 0.0], [-2.3, -3.2, -0.5], [0.2, 0.1, -0.4], [21.6, 14.7, 3.4], [-132.9, -36.3, -34.0], [18.6, 0.4, -5.1], [0.1, -0.1, 0.0], [0.4, -0.3, 0.0], [0.3, 0.0, 0.1], [0.1, -0.1, -0.1], [0.0, -0.2, -0.1], [-0.1, 0.0, 0.2], [0.5, 6.3, 0.1], [17.2, -4.5, 16.0], [76.9, 22.9, 20.3]],
 "work": [[0.0], [0.0], [0.0], [0.0], [6.2], [0.0], [0.0], [0.0], [0.0], [0.0], [0.0], [0.0], [0.0], [0.0], [0.0]]}

Sum of the work: 6.2 kcal/mol. Energy above the relaxed shape: 5.8 kcal/mol